**Calculated enthalpies of isomers (gas phase, 298.15 K)**

C7H10N2O3S (±0.6 kcal/mol):

isomer: relative enthalpy (kcal/mol)
CS(=O)(=O)[C@H]1CCN(C#N)C(=O)C1: 9.5
CS(=O)(=O)c1ccnc(CCO)n1: 12.0
N#CCC(=O)C1(S(N)(=O)=O)CCC1: 24.0
C=C[C@H](NC(C)=O)S/C=C\[N+](=O)[O-]: 77.0
Cc1c(S(C)(=O)=O)cnnc1CO: 34.8
CS(=O)(=O)c1ccc(CCO)nn1: 34.5
NS(=O)(=O)[C@H]1CCc2ncoc2C1: 0.0
Nc1cccc(S(=O)(=O)NCO)c1: 0.9

C8H7N5O7S (±0.3 kcal/mol):

NS(=O)(=O)C#C/C(=N/O)c1cnc([N+](=O)[O-])c(NO)c1O: 5.2
NS(=O)(=O)C#C/C(=N\O)c1cnc([N+](=O)[O-])c(NO)c1O: 0.0

C9H14F2OSi (±0.2 kcal/mol):

C=C/C=C(/C(=O)C(F)F)[Si](C)(C)C: 0.0
C=C/C=C(\C(=O)C(F)F)[Si](C)(C)C: 1.9